# Geometry of CC/C(O)=C/Cl, C4H7ClO, computed (gas phase, Å, at the energy minimum)

Rotational constants (GHz): 7.517, 1.395, 1.274

13
CC/C(O)=C/Cl C4H7ClO
C 0.0418 1.6897 -0.5235
C -0.7980 0.4663 -0.1653
C 0.0416 -0.7500 0.0363
O 0.7108 -1.1256 -1.0787
C 0.1348 -1.3916 1.2040
Cl 1.1472 -2.7878 1.3651
H 0.6253 1.5048 -1.4223
H -0.5975 2.5524 -0.7010
H 0.7292 1.9335 0.2852
H -1.3711 0.6475 0.7428
H -1.5090 0.2590 -0.9671
H 1.2415 -1.9028 -0.8657
H -0.3964 -1.0953 2.0901